## Enthalpies of isomers, computed (isolated molecules, 298.15 K)

### C7H14O2 (±0.4 kcal/mol)

isomer	relative enthalpy (kcal/mol)
CO[C@H]1CC[C@H](OC)C1	40.8
CCCC[C@H](C)C(=O)O	0.1
C[C@H](O)[C@@H](O)C1CCC1	37.0
C=CCC(O)(O)CCC	23.9
CCC[C@H](C)CC(=O)O	0.0

### C7H12F3NO (±0.2 kcal/mol)

isomer	relative enthalpy (kcal/mol)
CN(/C=C\C(F)(F)F)CCCO	4.4
CN(/C=C/C(F)(F)F)CCCO	0.0

### C12H14 (±0.2 kcal/mol)

isomer	relative enthalpy (kcal/mol)
C=CC/C=C(/C)c1ccccc1	0.0
C=CC/C=C(\C)c1ccccc1	0.6

### C9H12N4 (±0.6 kcal/mol)

isomer	relative enthalpy (kcal/mol)
CC(C)(C)c1cc2nn[nH]c2cn1	3.1
c1cn(CCCc2ccn[nH]2)cn1	0.0

### C12H18N2OS2 (±0.3 kcal/mol)

isomer	relative enthalpy (kcal/mol)
c1nnc(CC[C@]23CCCCS[C@H]2CCS3)o1	0.0
c1nnc(CC[C@]23CCCCS[C@@H]2CCS3)o1	0.9

### C3H6O3 (±0.16 kcal/mol)

isomer	relative enthalpy (kcal/mol)
CO/C=C\OO	0.8
CO/C=C/OO	0.0